Electron affinities of radicals (computed, isolated molecules, 298.15 K, machine-learned potential, ±2 kJ/mol)

radical: anion, electron affinity (kJ/mol)
N#C[CH]Cc1cccc(C=O)c1: N#C[CH-]Cc1cccc(C=O)c1, 178.8